Calculated conformers (gas phase, atoms numbered as in the SMILES, hydrogens last, machine-learned potential, ±0.1 kcal/mol)

O=[N+]([O-])[C@@H]1CC[C@H]2CCOC[C@@H]2N1

conformer: shape, ΔE (kcal/mol)
1: O1-N2-C4-C5 85°; N2 on C4 equatorial; C8 on C7 equatorial; C11 on C12 equatorial; C6 on C7 equatorial; N13 on C12 equatorial, 0.00
2: O1-N2-C4-C5 84°, 5.43
3: O1-N2-C4-C5 -16°, 5.86

CC(=O)N[C@@H]1CNC(=O)C1

1: C1-C2-N4-C5 178°; C2-N4-C5-C6 -73°, 0.00
2: C1-C2-N4-C5 -177°; C2-N4-C5-C6 -69°, 0.70
3: C1-C2-N4-C5 177°; C2-N4-C5-C6 63°, 1.58

CC(C)(C)[C@@H](CO)CCC#N

1: C1-C2-C5-C6 167°; C2-C5-C6-O7 178°; C5-C6-O7-H24 177°; C2-C5-C8-C9 142°; C5-C8-C9-C10 -64°, 0.00
2: C1-C2-C5-C6 172°; C2-C5-C6-O7 74°; C5-C6-O7-H24 108°; C2-C5-C8-C9 171°; C5-C8-C9-C10 79°, 0.39
3: C1-C2-C5-C6 61°; C2-C5-C6-O7 -178°; C5-C6-O7-H24 53°; C2-C5-C8-C9 107°; C5-C8-C9-C10 58°, 0.41
4: C1-C2-C5-C6 -52°; C2-C5-C6-O7 -150°; C5-C6-O7-H24 177°; C2-C5-C8-C9 178°; C5-C8-C9-C10 -177°, 1.07
5: C1-C2-C5-C6 -73°; C2-C5-C6-O7 -86°; C5-C6-O7-H24 -180°; C2-C5-C8-C9 153°; C5-C8-C9-C10 -67°, 1.91

CC(C)c1c(O)cncc1C(C)(C)C

1: C1-C2-C4-C5 64°; C4-C5-O6-H22 179°; C9-C10-C11-C12 -118°, 0.00
2: C1-C2-C4-C5 64°; C4-C5-O6-H22 1°; C9-C10-C11-C12 0°, 1.99

CS(=O)(=O)[C@@H]1CCCC[C@H]1Br

1: C1-S2-C5-C6 -160°; S2 on C5 equatorial; Br11 on C10 equatorial, 0.00
2: C1-S2-C5-C6 86°; S2 on C5 equatorial; Br11 on C10 equatorial, 2.57
3: C1-S2-C5-C6 -43°; S2 on C5 equatorial; Br11 on C10 equatorial, 3.11
4: C1-S2-C5-C6 -166°, 3.62
5: C1-S2-C5-C6 -174°, 3.64

O=C(O)/C=C/[C@@H](O)C1CC1

1: O1-C2-O3-H11 0°; O1-C2-C4-C5 -1°; C4-C5-C6-O7 -4°; C5-C6-O7-H15 168°; C5-C6-C8-C9 156°, 0.00
2: O1-C2-O3-H11 0°; O1-C2-C4-C5 178°; C4-C5-C6-O7 -4°; C5-C6-O7-H15 167°; C5-C6-C8-C9 156°, 0.44
3: O1-C2-O3-H11 -1°; O1-C2-C4-C5 178°; C4-C5-C6-O7 126°; C5-C6-O7-H15 164°; C5-C6-C8-C9 89°, 1.39
4: O1-C2-O3-H11 0°; O1-C2-C4-C5 1°; C4-C5-C6-O7 122°; C5-C6-O7-H15 -53°; C5-C6-C8-C9 156°, 1.41
5: O1-C2-O3-H11 0°; O1-C2-C4-C5 1°; C4-C5-C6-O7 123°; C5-C6-O7-H15 -56°; C5-C6-C8-C9 -82°, 1.46